## Calculated enthalpies of homolysis (gas phase, 298.15 K, machine-learned potential, ±0.5 kcal/mol)

### N#CCC1CN1Cc1ccccc1

| bond | radicals formed | enthalpy of homolysis (kcal/mol) |
| --- | --- | --- |
| C-C | [C]#N + [CH2]C1CN1Cc1ccccc1 | 118.9 |
| C-C | [CH2]C#N + [CH]1CN1Cc1ccccc1 | 90.0 |
| C-N | N#CCC1C[N]1 + [CH2]c1ccccc1 | 69.3 |
| C-C | [CH2]N1CC1CC#N + [c]1ccccc1 | 99.4 |
| C-H | N#C[CH]C1CN1Cc1ccccc1 + [H] | 91.5 |
| C-H | N#CC[C]1CN1Cc1ccccc1 + [H] | 105.8 |
| C-H | N#CCC1[CH]N1Cc1ccccc1 + [H] | 104.8 |
| C-H | N#CCC1CN1[CH]c1ccccc1 + [H] | 84.8 |
| C-H | N#CCC1CN1Cc1[c]cccc1 + [H] | 112.6 |
| C-H | N#CCC1CN1Cc1c[c]ccc1 + [H] | 112.6 |
| C-H | N#CCC1CN1Cc1cc[c]cc1 + [H] | 112.9 |

### N#CCN1CC1Br

| bond | radicals formed | enthalpy of homolysis (kcal/mol) |
| --- | --- | --- |
| C-C | [C]#N + [CH2]N1CC1Br | 114.1 |
| C-N | [CH2]C#N + BrC1C[N]1 | 71.0 |
| C-Br | N#CCN1[CH]C1 + [Br] | 74.2 |
| C-H | N#C[CH]N1CC1Br + [H] | 88.0 |
| C-H | N#CCN1[CH]C1Br + [H] | 105.4 |
| C-H | N#CCN1C[C]1Br + [H] | 102.7 |

### N#CCN1CC1C(N)=O

| bond | radicals formed | enthalpy of homolysis (kcal/mol) |
| --- | --- | --- |
| C-C | [C]#N + [CH2]N1CC1C(N)=O | 114.0 |
| C-N | [CH2]C#N + NC(=O)C1C[N]1 | 71.7 |
| C-C | N#CCN1[CH]C1 + N[C]=O | 94.9 |
| C-N | N#CCN1CC1[C]=O + [NH2] | 102.3 |
| C-H | N#C[CH]N1CC1C(N)=O + [H] | 87.9 |
| C-H | N#CCN1[CH]C1C(N)=O + [H] | 106.9 |
| C-H | N#CCN1C[C]1C(N)=O + [H] | 102.8 |
| N-H | N#CCN1CC1C([NH])=O + [H] | 114.3 |

### N#CCN1CC1[SiH3]

| bond | radicals formed | enthalpy of homolysis (kcal/mol) |
| --- | --- | --- |
| C-C | [C]#N + [CH2]N1CC1[SiH3] | 114.8 |
| C-N | [CH2]C#N + [SiH3]C1C[N]1 | 69.1 |
| C-Si | N#CCN1[CH]C1 + [SiH3] | 90.6 |
| C-H | N#C[CH]N1CC1[SiH3] + [H] | 87.7 |
| C-H | N#CCN1[CH]C1[SiH3] + [H] | 105.3 |
| C-H | N#CCN1C[C]1[SiH3] + [H] | 99.7 |
| Si-H | N#CCN1CC1[SiH2] + [H] | 92.2 |

### N#CN1CC1Cc1ccccc1

| bond | radicals formed | enthalpy of homolysis (kcal/mol) |
| --- | --- | --- |
| C-N | [C]#N + c1ccc(CC2C[N]2)cc1 | 107.4 |
| C-C | N#CN1[CH]C1 + [CH2]c1ccccc1 | 87.5 |
| C-C | [CH2]C1CN1C#N + [c]1ccccc1 | 101.0 |
| C-H | N#CN1[CH]C1Cc1ccccc1 + [H] | 107.0 |
| C-H | N#CN1C[C]1Cc1ccccc1 + [H] | 105.3 |
| C-H | N#CN1CC1[CH]c1ccccc1 + [H] | 87.7 |
| C-H | N#CN1CC1Cc1[c]cccc1 + [H] | 112.5 |
| C-H | N#CN1CC1Cc1c[c]ccc1 + [H] | 112.8 |
| C-H | N#CN1CC1Cc1cc[c]cc1 + [H] | 113.0 |

### N#Cc1ccc(C2CN2C(N)=O)cc1

| bond | radicals formed | enthalpy of homolysis (kcal/mol) |
| --- | --- | --- |
| C-C | [C]#N + NC(=O)N1CC1c1cc[c]cc1 | 134.0 |
| C-C | N#Cc1cc[c]cc1 + NC(=O)N1[CH]C1 | 111.4 |
| C-N | N#Cc1ccc(C2C[N]2)cc1 + N[C]=O | 86.1 |
| C-N | N#Cc1ccc(C2CN2[C]=O)cc1 + [NH2] | 102.0 |
| C-H | N#Cc1[c]cc(C2CN2C(N)=O)cc1 + [H] | 114.4 |
| C-H | N#Cc1c[c]c(C2CN2C(N)=O)cc1 + [H] | 114.5 |
| C-H | N#Cc1ccc([C]2CN2C(N)=O)cc1 + [H] | 97.1 |
| C-H | N#Cc1ccc(C2[CH]N2C(N)=O)cc1 + [H] | 106.0 |
| N-H | N#Cc1ccc(C2CN2C([NH])=O)cc1 + [H] | 112.3 |

### N#Cc1ccc(C2CN2C2CO2)cc1

| bond | radicals formed | enthalpy of homolysis (kcal/mol) |
| --- | --- | --- |
| C-C | [C]#N + [c]1ccc(C2CN2C2CO2)cc1 | 134.4 |
| C-C | N#Cc1cc[c]cc1 + [CH]1CN1C1CO1 | 114.1 |
| C-N | N#Cc1ccc(C2C[N]2)cc1 + [CH]1CO1 | 91.2 |
| C-H | N#Cc1[c]cc(C2CN2C2CO2)cc1 + [H] | 114.5 |
| C-H | N#Cc1c[c]c(C2CN2C2CO2)cc1 + [H] | 113.6 |
| C-H | N#Cc1ccc([C]2CN2C2CO2)cc1 + [H] | 97.9 |
| C-H | N#Cc1ccc(C2[CH]N2C2CO2)cc1 + [H] | 106.1 |
| C-H | N#Cc1ccc(C2CN2[C]2CO2)cc1 + [H] | 103.3 |
| C-H | N#Cc1ccc(C2CN2C2[CH]O2)cc1 + [H] | 103.6 |

### NC(=O)N1CC1

| bond | radicals formed | enthalpy of homolysis (kcal/mol) |
| --- | --- | --- |
| C-N | [NH2] + O=[C]N1CC1 | 100.5 |
| C-N | N[C]=O + C1C[N]1 | 84.3 |
| N-H | [NH]C(=O)N1CC1 + [H] | 111.3 |
| C-H | NC(=O)N1[CH]C1 + [H] | 104.8 |